Computed bonds broken and formed (gas phase, 298.15 K, bond dissociation enthalpies in kcal/mol, ±0.5 kcal/mol)

O=CC([SiH3])Cc1ccco1 + Cl → O=CC([SiH3])Cc1cc(Cl)co1 + [H][H]; broken C-H in O=CC([SiH3])Cc1ccco1 119.9, Cl-H in Cl 103.0; formed C-Cl in O=CC([SiH3])Cc1cc(Cl)co1 100.7, H-H in [H][H] 104.1; ΔH 222.9 - 204.8 = 18.1 kcal/mol